Calculated positions (bohr), a relaxed molecule. Atoms in the order of the SMILES, hydrogens last

NC(=O)/C=C\C=C/CC(=O)O

Double bonds: C2=O3, C4=C5, C6=C7, C9=O10

C4=C5 Z: C2 and C6 on the same side
C6=C7 Z: C5 and C8 on the same side

20
NC(=O)/C=C\C=C/CC(=O)O
N 1.952 4.511 -6.153
C 1.895 3.660 -3.721
O 2.666 4.954 -1.977
C 0.860 1.066 -3.466
C 0.536 -0.201 -1.284
C 1.110 0.710 1.239
C 0.770 -0.675 3.340
C -0.194 -3.357 3.405
C -3.039 -3.379 3.341
O -4.312 -3.872 1.523
O -4.039 -2.706 5.585
H 1.181 3.532 -7.575
H 2.533 6.290 -6.456
H 0.312 0.133 -5.203
H -0.287 -2.071 -1.431
H 1.826 2.614 1.397
H 1.170 0.186 5.150
H 0.438 -4.274 5.133
H 0.467 -4.444 1.794
H -5.848 -2.672 5.355